## Geometry, calculated (gas phase, Å, at the energy minimum)

### CC[C@]1(C(F)F)CCc2c(noc2CN)N1, C10H15F2N3O

31
CC[C@]1(C(F)F)CCc2c(noc2CN)N1 C10H15F2N3O
H -0.3288 1.4307 2.0204
F -1.6622 -2.3305 1.9202
C 2.0214 -0.6169 -1.5028
H 3.4674 -0.0919 -3.7342
H -4.3045 1.5169 0.8437
H -0.6662 1.7360 0.3178
C 3.4643 -0.2981 -1.7092
C -1.2664 -0.1950 0.9696
C -3.2455 1.4003 0.6218
H 1.7196 1.5373 0.4797
H 1.6287 0.0962 1.4663
C -0.0873 -0.8730 -1.0233
N 0.0896 -1.5986 -2.0983
H -2.7495 2.3289 0.8979
H 0.1924 -1.7205 1.5850
C -2.6834 0.2087 1.3854
F -0.6427 -0.8527 3.1701
H -2.6799 0.4137 2.4564
H 4.0373 -1.2250 -1.7285
N 3.7625 0.4459 -2.9295
H -3.3307 -0.6576 1.2389
C 1.1036 -0.2241 -0.5852
C -0.2960 0.9935 1.0235
O 1.4533 -1.4330 -2.4095
H -3.1372 1.2610 -0.4526
H 3.8118 0.2768 -0.8515
H -1.9694 -1.4467 -0.5623
C 1.1437 0.6264 0.6436
H 3.2262 1.3038 -2.9485
C -0.7674 -1.3067 1.8937
N -1.3046 -0.7056 -0.3986

Rotational constants (GHz): 0.981, 0.308, 0.304

### C=C/C=C(/OC(C)=O)C(=O)Cc1ccccc1, C14H14O3

31
C=C/C=C(/OC(C)=O)C(=O)Cc1ccccc1 C14H14O3
H 1.5674 -0.6839 -2.6837
H -3.0275 2.5375 2.1112
C 0.1757 0.3872 2.0427
C -0.9319 2.4609 2.5762
C 0.1773 -1.9329 0.2427
C 3.7264 -2.1343 -2.4473
O 0.9207 -2.8052 0.6482
H -1.1614 -2.2722 1.8217
H 1.1519 2.0801 2.9203
C -1.5676 1.7383 -1.8516
O -0.5815 -0.3439 -1.3971
C 0.4560 -1.1934 -1.0154
C -1.0159 -0.1414 1.5478
C -2.1270 1.9393 2.0917
H 4.5991 -2.7510 -2.2942
C 1.5456 -1.3060 -1.7965
C 2.7052 -2.1444 -1.5784
H -2.1924 1.7905 -0.9612
H -0.8982 3.4664 2.9703
H -1.9391 -1.6530 0.3559
H -2.1188 1.2090 -2.6243
H -1.3138 2.7414 -2.1749
O 0.7676 1.4772 -1.3314
H 3.7068 -1.5040 -3.3269
C 0.2185 1.6813 2.5498
H 2.7258 -2.7725 -0.7023
H -3.0949 0.2459 1.1950
H 1.0774 -0.2120 2.0288
C -1.0720 -1.5515 1.0096
C -2.1651 0.6482 1.5774
C -0.3145 0.9984 -1.5042

Rotational constants (GHz): 0.763, 0.344, 0.299

### C=C/C=C(\OC(C)=O)C(=O)Cc1ccccc1, C14H14O3

31
C=C/C=C(\OC(C)=O)C(=O)Cc1ccccc1 C14H14O3
C 1.1277 0.7680 -1.2173
C -1.5284 1.8824 -1.7633
H 2.6963 -1.8876 1.4045
C -1.6464 -1.9134 -1.2986
H 0.5283 -0.4405 4.8014
H 2.4711 -0.8130 -0.6985
O -1.4138 2.1904 -0.6114
H -2.7564 3.4894 -2.3919
C 0.8818 0.9512 1.7285
H -2.8006 -3.6640 -1.0392
H -2.3912 -1.4080 -1.8981
H 0.3361 -1.7068 -0.4369
H -1.4325 3.0652 -3.5011
H -0.1668 1.5463 3.4968
H 1.9633 -2.1606 3.7443
C -0.1475 0.0424 -1.4524
C 0.8545 -0.3217 3.7780
C 1.6590 -1.2873 3.1846
C 2.0715 -1.1324 1.8653
O 1.3227 1.8309 -1.7709
C -1.8752 -3.1480 -0.8325
H -2.8560 2.0338 -3.4250
H -1.1390 -3.6624 -0.2290
C 2.1631 0.1545 -0.2972
C -0.4156 -1.2021 -1.0287
H 0.5554 1.8133 1.1612
C -2.2012 2.6724 -2.8376
C 0.4667 0.7957 3.0458
C 1.6904 -0.0134 1.1274
H 3.0261 0.8185 -0.3401
O -1.0435 0.7067 -2.2679

Rotational constants (GHz): 0.655, 0.335, 0.286

### C/C(=C\c1ccc(F)cc1)S(C)(=O)=O, C10H11FO2S

25
C/C(=C\c1ccc(F)cc1)S(C)(=O)=O C10H11FO2S
H 0.1415 -1.2561 -1.4029
C -0.7688 3.4397 -1.6987
S 0.2062 -2.8699 0.7335
O 0.2444 -3.4098 -0.5944
F -0.9705 4.7142 -2.0631
H -0.0341 0.6102 1.9001
C 1.8371 -3.0160 1.4027
C 0.1138 2.6669 -2.4320
C -0.0798 -0.5875 -0.5785
H 0.3379 -0.8977 2.7431
C -1.2439 1.6208 -0.2328
H 0.6217 3.0930 -3.2840
C 0.3103 1.3484 -2.0476
H -1.8057 1.2134 0.5943
O -0.7110 -3.3953 1.7040
C -0.3433 0.8115 -0.9329
C -1.4625 2.9388 -0.6124
H 0.9886 0.7247 -2.6142
H 1.8819 -2.5382 2.3767
H -2.1618 3.5712 -0.0865
C -0.0660 -1.1245 0.6499
H 2.5448 -2.5741 0.7077
C -0.2807 -0.4470 1.9688
H 2.0148 -4.0846 1.5030
H -1.3147 -0.5518 2.2961

Rotational constants (GHz): 1.893, 0.251, 0.236